# Bonds broken and formed (calculated, isolated molecules, 298.15 K, bond dissociation enthalpies in kJ/mol, machine-learned potential, ±2 kJ/mol)

CCC1COC(OC)C1 + hydrogen ([H][H]) -> ethane (CC) + COC1CCCO1: ΔH -34.4 kJ/mol
  broken: C-C in CCC1COC(OC)C1 364.3, H-H in hydrogen ([H][H]) 435.4
  formed: C-H in ethane (CC) 422.8, C-H in COC1CCCO1 411.3